# Conformers of ClCc1ccc(C2CC2)cc1 (calculated, gas phase, atoms numbered as in the SMILES, hydrogens last, machine-learned potential, ±0.1 kcal/mol)

{"conformer": "1", "shape": "Cl1-C2-C3-C4 -89°; C5-C6-C7-C8 -146°", "relative_energy_kcal_per_mol": 0.00}
{"conformer": "2", "shape": "Cl1-C2-C3-C4 89°; C5-C6-C7-C8 -55°", "relative_energy_kcal_per_mol": 0.99}